Calculated isomers (gas phase, 298.15 K)

C10H20F2N2S2 (±1.1 kJ/mol)

isomer: enthalpy above the lowest of these (kJ/mol)
- CS[C@]1(N)CC[C@@H](NC(F)(F)C(C)(C)C)S1: 6.6
- CS[C@]1(N)CC[C@H](NC(F)(F)C(C)(C)C)S1: 0.0

C11H17BClNO3 (±3 kJ/mol)

- C#C[C@]1(B(O)OC)C[C@@H](Cl)O[C@H](C=C)[C@@H]1CN: 183.6
- CO/C(=C\C(C)(C)[C@H](Cl)B(O)O)n1cccc1: 0.0

C11H10N2O2 (±1 kJ/mol)

- N#Cc1ccc(C/C(=N/O)[C@H]2CO2)cc1: 1.8
- N#Cc1ccc(C/C(=N\O)[C@H]2CO2)cc1: 0.0

C6H7NO (±1.5 kJ/mol)

- CC#C[C@](C)(O)C#N: 107.6
- C#CC[C@](C)(O)C#N: 100.2
- C/C(=C/C=O)CC#N: 0.0

C18H27NO (±1.3 kJ/mol)

- C(#C[C@H]1C[C@@H]2CCCC[C@H]2O1)[C@H]1C[C@@H]2CCC[C@H]2CN1: 33.0
- C(#C[C@H]1C[C@@H]2CCCC[C@@H]2O1)[C@H]1C[C@H]2CCC[C@H]2CN1: 4.0
- C(#C[C@H]1C[C@@H]2CCCC[C@@H]2O1)[C@H]1C[C@H]2CCC[C@@H]2CN1: 0.9
- C(#C[C@H]1C[C@H]2CCCC[C@H]2O1)[C@H]1C[C@H]2CCC[C@@H]2CN1: 0.0

C13H21N3 (±3 kJ/mol)

- CN(C)N1CCN(Cc2ccccc2)CC1: 183.2
- CN[C@H](Nc1ccccn1)C1CCCCC1: 1.5
- c1c[nH]c(CC[C@H]2CCC[C@H]3NCC[C@H]23)n1: 0.0